A relaxed molecule: calculated positions (Å); atoms in the order of the SMILES, hydrogens last

C=C[C@H]1CCC=C[C@@H]1C(F)F

Bonds of each atom but hydrogen, with their lengths:
C1: C2 1.33, H12 1.07, H13 1.08
C2: C1 1.33, C3 1.50, H14 1.09
C3: C2 1.50, C4 1.53, C8 1.54, H15 1.09
C4: C3 1.53, C5 1.52, H16 1.09, H17 1.10
C5: C4 1.52, C6 1.50, H18 1.09, H19 1.10
C6: C5 1.50, C7 1.33, H20 1.09
C7: C6 1.33, C8 1.51, H21 1.08
C8: C3 1.54, C7 1.51, C9 1.51, H22 1.09
C9: C8 1.51, F10 1.37, F11 1.36, H23 1.09
F10: C9 1.37
F11: C9 1.36

Angles: C1–C2–C3 124°, C2–C3–C4 112°, C2–C3–C8 110°, C4–C3–C8 110°, C3–C4–C5 112°, C4–C5–C6 112°, C5–C6–C7 124°, C6–C7–C8 124°, C3–C8–C7 112°, C3–C8–C9 112°, C7–C8–C9 110°, C8–C9–F10 110°, C8–C9–F11 111°, F10–C9–F11 107°

C1: at (-0.38, -2.86, 0.91)
C2: at (-0.34, -1.53, 0.89)
C3: at (-0.06, -0.71, -0.33)
C4: at (-1.27, 0.13, -0.74)
C5: at (-1.66, 1.12, 0.34)
C6: at (-0.46, 1.83, 0.90)
C7: at (0.79, 1.43, 0.70)
C8: at (1.16, 0.20, -0.09)
C9: at (1.82, 0.60, -1.39)
F10: at (2.92, 1.37, -1.14)
F11: at (2.26, -0.50, -2.06)
H12: at (-0.19, -3.43, 0.02)
H13: at (-0.59, -3.40, 1.82)
H14: at (-0.52, -0.98, 1.81)
H15: at (0.19, -1.40, -1.14)
H16: at (-1.04, 0.67, -1.66)
H17: at (-2.11, -0.54, -0.97)
H18: at (-2.37, 1.85, -0.06)
H19: at (-2.19, 0.62, 1.16)
H20: at (-0.64, 2.72, 1.50)
H21: at (1.61, 2.00, 1.12)
H22: at (1.92, -0.36, 0.46)
H23: at (1.17, 1.16, -2.06)